## Enthalpies of isomers (computed, isolated molecules, 298.15 K, ±0.3 kcal/mol)

### C10H17N5O3S

| isomer | ΔH relative to the lowest isomer listed (kcal/mol) |
| --- | --- |
| CC(=O)N(C)[C@@H]1[C@H](CO)CCN[C@H]1Oc1nnsn1 | 3.9 |
| CC(=O)N(C)[C@@H]1[C@H](CO)CCN[C@@H]1Oc1nnsn1 | 3.7 |
| CC(=O)N(C)[C@@H]1[C@@H](CO)CCN[C@@H]1Oc1nnsn1 | 2.8 |
| CC(=O)N(C)[C@@H]1[C@@H](CO)CCN[C@H]1Oc1nnsn1 | 0.0 |

### C12H14O2

| isomer | ΔH relative to the lowest isomer listed (kcal/mol) |
| --- | --- |
| O=C[C@@H](/C=C\CCO)c1ccccc1 | 0.4 |
| O=C[C@@H](/C=C/CCO)c1ccccc1 | 0.0 |